## Tautomers, calculated (gas phase, 298.15 K, ±0.7 kcal/mol)

tautomer A: tautomer B; ΔH (A to B) (kcal/mol); ΔG (A to B) (kcal/mol)
O=C(O)CC(=O)Nc1cccc([N+](=O)[O-])c1: O=C(C=C(O)O)Nc1cccc([N+](=O)[O-])c1; 9.1; 10.1
O=C(O)CC(=O)Nc1cccc([N+](=O)[O-])c1: O=C(O)C=C(O)Nc1cccc([N+](=O)[O-])c1; 8.8; 9.6
O=C(O)CC(=O)Nc1cccc([N+](=O)[O-])c1: O=C(O)CC(O)=Nc1cccc([N+](=O)[O-])c1; 12.6; 12.9
O=C(O)CC(=O)Nc1cccc([N+](=O)[O-])c1: O=[N+]([O-])c1cccc(N=C(O)C=C(O)O)c1; 21.6; 22.6